# Computed reaction energies (gas phase, 298.15 K, ±2 to 5 kJ/mol)

reaction: heat of reaction (kJ/mol), ΔG (kJ/mol)
NC(=O)CC(=O)Cl + water (O) → ammonia (N) + O=C(O)CC(=O)Cl: 16, 15
NC(=O)CC(=O)Cl + chlorine (ClCl) → NC(=O)C(Cl)C(=O)Cl + hydrogen chloride (Cl): -93, -90
NC(=O)CC(=O)Cl + water (O) → NC(=O)CC(=O)O + hydrogen chloride (Cl): -46, -42
NC(=O)CC(=O)Cl + methane (C) → CCC(=O)Cl + formamide (NC=O): 25, 15
NCCC=NCN + chlorine (ClCl) → NCN=CC(Cl)CN + hydrogen chloride (Cl): -124, -121
NCCC=NCN + hydrogen ([H][H]) → NCCCNCN: -75, -39
NCCC=NCN + methane (C) → C=NCN + CCCN: 41, 31
NCCC=NCN + methane (C) → CCC=NCN + methylamine (CN): 26, 15
CCC1CCC(C(F)(F)F)C(CN)C1 + chlorine (ClCl) → CCC1(Cl)CCC(C(F)(F)F)C(CN)C1 + hydrogen chloride (Cl): -145, -139
CCC1CCC(C(F)(F)F)C(CN)C1 + chlorine (ClCl) → CCC1CCC(Cl)(C(F)(F)F)C(CN)C1 + hydrogen chloride (Cl): -113, -109
CCC1CCC(C(F)(F)F)C(CN)C1 + methane (C) → CCC1CCC(C)C(CN)C1 + fluoroform (FC(F)F): 38, 30
COCC=CC(=O)CC(F)(F)F + methanol (CO) → COCC=CC(O)(CC(F)(F)F)OC: -34, 22
COCC=CC(=O)CC(F)(F)F + water (O) → COCCC(O)C(=O)CC(F)(F)F: -54, -3
COCC=CC(=O)CC(F)(F)F + hydroxylamine (NO) → COCC=CC(CC(F)(F)F)=NO + water (O): -52, -43
COCC=CC(=O)CC(F)(F)F + methane (C) → CC(F)(F)F + COCC=CC(C)=O: -10, -19
NC(=O)c1cnccn1 + chlorine (ClCl) → NC(=O)c1nccnc1Cl + hydrogen chloride (Cl): -100, -98
NC(=O)c1cnccn1 + water (O) → ammonia (N) + O=C(O)c1cnccn1: 18, 20
NC(=O)c1cnccn1 + nitric acid (O[N+](=O)[O-]) → NC(=O)c1cncc([N+](=O)[O-])n1 + water (O): -108, -103
O=CC(Oc1nc2[nH]cnc2cc1C(F)F)c1cnnnc1 + methanol (CO) → COC(O)C(Oc1nc2[nH]cnc2cc1C(F)F)c1cnnnc1: -65, -9
O=CC(Oc1nc2[nH]cnc2cc1C(F)F)c1cnnnc1 + chlorine (ClCl) → O=CC(Oc1nc2[nH]cnc2cc1C(F)(F)Cl)c1cnnnc1 + hydrogen chloride (Cl): -122, -117
O=CC(Oc1nc2[nH]cnc2cc1C(F)F)c1cnnnc1 + hydrogen cyanide (C#N) → N#CC(O)C(Oc1nc2[nH]cnc2cc1C(F)F)c1cnnnc1: -68, -19
O=CC(Oc1nc2[nH]cnc2cc1C(F)F)c1cnnnc1 + methylamine (CN) → CN=CC(Oc1nc2[nH]cnc2cc1C(F)F)c1cnnnc1 + water (O): -32, -26
CC(=O)C(O)c1ccc(F)cc1 + hydrogen cyanide (C#N) → CC(O)(C#N)C(O)c1ccc(F)cc1: -45, 5
CC(=O)C(O)c1ccc(F)cc1 + chlorine (ClCl) → CC(=O)C(O)(Cl)c1ccc(F)cc1 + hydrogen chloride (Cl): -133, -128
CC(=O)C(O)c1ccc(F)cc1 + hydroxylamine (NO) → CC(=NO)C(O)c1ccc(F)cc1 + water (O): -39, -34
CC(=O)C(O)c1ccc(F)cc1 → CC(=O)C(=O)c1ccc(F)cc1 + hydrogen ([H][H]): 80, 43
CCCC(O)(C#N)OC + water (O) → CCCC(O)(OC)C(N)=O: -101, -52
CCCC(O)(C#N)OC + chlorine (ClCl) → COC(O)(C#N)CCCCl + hydrogen chloride (Cl): -120, -117
CCCC(O)(C#N)OC + chlorine (ClCl) → COC(O)(C#N)CC(C)Cl + hydrogen chloride (Cl): -127, -123
CCCC(O)(C#N)OC + methane (C) → acetonitrile (CC#N) + CCCC(O)OC: -6, -12
Fc1ccncc1Cl + nitric acid (O[N+](=O)[O-]) → O=[N+]([O-])c1cncc(Cl)c1F + water (O): -84, -78
Fc1ccncc1Cl + nitric acid (O[N+](=O)[O-]) → O=[N+]([O-])c1nccc(F)c1Cl + water (O): -93, -89
Fc1ccncc1Cl + chlorine (ClCl) → Fc1cc(Cl)ncc1Cl + hydrogen chloride (Cl): -123, -121
Fc1ccncc1Cl + chlorine (ClCl) → Fc1c(Cl)cncc1Cl + hydrogen chloride (Cl): -106, -102
CSc1nnns1 + chlorine (ClCl) → ClCSc1nnns1 + hydrogen chloride (Cl): -100, -97
CSc1nnns1 + hydrogen peroxide (OO) → CS(=O)c1nnns1 + water (O): -185, -180
N#Cc1cnc(C(N)=O)cn1 + nitric acid (O[N+](=O)[O-]) → N#Cc1ncc(C(N)=O)nc1[N+](=O)[O-] + water (O): -83, -77
N#Cc1cnc(C(N)=O)cn1 + chlorine (ClCl) → N#Cc1cnc(C(N)=O)c(Cl)n1 + hydrogen chloride (Cl): -96, -94
N#Cc1cnc(C(N)=O)cn1 + nitric acid (O[N+](=O)[O-]) → N#Cc1cnc(C(N)=O)c([N+](=O)[O-])n1 + water (O): -75, -69
C#Cc1cccc(CCCO)c1 + chlorine (ClCl) → C#Cc1ccc(Cl)c(CCCO)c1 + hydrogen chloride (Cl): -124, -119
C#Cc1cccc(CCCO)c1 + nitric acid (O[N+](=O)[O-]) → C#Cc1cc(CCCO)ccc1[N+](=O)[O-] + water (O): -109, -103
C#Cc1cccc(CCCO)c1 + nitric acid (O[N+](=O)[O-]) → C#Cc1ccc([N+](=O)[O-])c(CCCO)c1 + water (O): -117, -108
C#Cc1cccc(CCCO)c1 + chlorine (ClCl) → C#Cc1cccc(CCCO)c1Cl + hydrogen chloride (Cl): -121, -117